# Electron affinities of radicals (computed, gas phase, 298.15 K, ±0.5 kcal/mol)

| radical | anion | electron affinity (kcal/mol) |
| --- | --- | --- |
| N#CC([O])COc1ccccc1 | N#CC([O-])COc1ccccc1 | 75.5 |
| N#CC([O])CCl | N#CC([O-])CCl | 77.6 |